**Conformers (computed, isolated molecules, atoms numbered as in the SMILES, hydrogens last, from a machine-learned potential, ±0.1 kcal/mol)**

CC(=O)NC[P@@H]c1ccc(Cl)cc1

conformer: shape | ΔE (kcal/mol)
1: C1-C2-N4-C5 175°; C2-N4-C5-P6 -79°; N4-C5-P6-C7 -44°; C5-P6-C7-C8 -91° | 0.00
2: C1-C2-N4-C5 174°; C2-N4-C5-P6 -79°; N4-C5-P6-C7 -43°; C5-P6-C7-C8 88° | 0.12
3: C1-C2-N4-C5 -176°; C2-N4-C5-P6 85°; N4-C5-P6-C7 -158°; C5-P6-C7-C8 -115° | 1.22
4: C1-C2-N4-C5 -176°; C2-N4-C5-P6 86°; N4-C5-P6-C7 -162°; C5-P6-C7-C8 64° | 1.24
5: C1-C2-N4-C5 173°; C2-N4-C5-P6 -114°; N4-C5-P6-C7 64°; C5-P6-C7-C8 43° | 1.55

O=Cc1cccc(Cc2ccccc2)c1

1: O1-C2-C3-C4 179°; C6-C7-C8-C9 -61°; C7-C8-C9-C10 117° | 0.00
2: O1-C2-C3-C4 -1°; C6-C7-C8-C9 -153°; C7-C8-C9-C10 73° | 0.13
3: O1-C2-C3-C4 1°; C6-C7-C8-C9 123°; C7-C8-C9-C10 117° | 0.13
4: O1-C2-C3-C4 -178°; C6-C7-C8-C9 73°; C7-C8-C9-C10 72° | 0.13
5: O1-C2-C3-C4 0°; C6-C7-C8-C9 97°; C7-C8-C9-C10 170° | 0.53

CN(C)[C@@H]1CCC[C@@]([P@@](C)CS(C)(=O)=O)(C(C)(C)C)S1

1: C1-N2-C4-C5 61°; C7-C8-P9-C10 -170°; C8-P9-C11-S12 118°; P9-C11-S12-C13 56°; C7-C8-C16-C17 49° | 0.00
2: C1-N2-C4-C5 72°; C7-C8-P9-C10 -153°; C8-P9-C11-S12 101°; P9-C11-S12-C13 65°; C7-C8-C16-C17 -171° | 0.61
3: C1-N2-C4-C5 -160°; C7-C8-P9-C10 -153°; C8-P9-C11-S12 105°; P9-C11-S12-C13 -174°; C7-C8-C16-C17 -171° | 1.98
4: C1-N2-C4-C5 49°; C7-C8-P9-C10 -156°; C8-P9-C11-S12 109°; P9-C11-S12-C13 59°; C7-C8-C16-C17 -171° | 2.03
5: C1-N2-C4-C5 60°; C7-C8-P9-C10 -62°; C8-P9-C11-S12 -168°; P9-C11-S12-C13 -158°; C7-C8-C16-C17 -67°; N2 on C4 equatorial; P9 on C8 axial; C16 on C8 axial | 2.92

CN(C)[C@@H]1CCC[C@]([P@@](C)CS(C)(=O)=O)(C(C)(C)C)S1

1: C1-N2-C4-C5 -82°; C7-C8-P9-C10 -19°; C8-P9-C11-S12 165°; P9-C11-S12-C13 -65°; C7-C8-C16-C17 -170°; N2 on C4 equatorial; P9 on C8 axial; C16 on C8 equatorial | 0.00
2: C1-N2-C4-C5 -170°; C7-C8-P9-C10 52°; C8-P9-C11-S12 166°; P9-C11-S12-C13 -65°; C7-C8-C16-C17 -69° | 0.14
3: C1-N2-C4-C5 -171°; C7-C8-P9-C10 52°; C8-P9-C11-S12 157°; P9-C11-S12-C13 174°; C7-C8-C16-C17 171°; N2 on C4 equatorial; P9 on C8 axial; C16 on C8 equatorial | 1.14
4: C1-N2-C4-C5 62°; C7-C8-P9-C10 -170°; C8-P9-C11-S12 75°; P9-C11-S12-C13 159°; C7-C8-C16-C17 78°; N2 on C4 equatorial; P9 on C8 axial; C16 on C8 equatorial | 2.43
5: C1-N2-C4-C5 62°; C7-C8-P9-C10 -167°; C8-P9-C11-S12 103°; P9-C11-S12-C13 168°; C7-C8-C16-C17 -162°; N2 on C4 equatorial; P9 on C8 axial; C16 on C8 equatorial | 2.61

CC(C)(C)[SiH2]OCC(F)(F)F

1: C1-C2-Si5-O6 179°; C2-Si5-O6-C7 148°; Si5-O6-C7-C8 86°; O6-C7-C8-F9 -61° | 0.00
2: C1-C2-Si5-O6 -179°; C2-Si5-O6-C7 -143°; Si5-O6-C7-C8 104°; O6-C7-C8-F9 -61° | 0.02
3: C1-C2-Si5-O6 60°; C2-Si5-O6-C7 179°; Si5-O6-C7-C8 -180°; O6-C7-C8-F9 60° | 0.10
4: C1-C2-Si5-O6 -59°; C2-Si5-O6-C7 -159°; Si5-O6-C7-C8 141°; O6-C7-C8-F9 -179° | 0.14
5: C1-C2-Si5-O6 -60°; C2-Si5-O6-C7 -106°; Si5-O6-C7-C8 -106°; O6-C7-C8-F9 -180° | 0.48

CCCCCCC[N+](=O)[O-]

1: C1-C2-C3-C4 -179°; C2-C3-C4-C5 180°; C3-C4-C5-C6 -176°; C4-C5-C6-C7 -60°; C5-C6-C7-N8 -57° | 0.00
2: C1-C2-C3-C4 -179°; C2-C3-C4-C5 -175°; C3-C4-C5-C6 -58°; C4-C5-C6-C7 -57°; C5-C6-C7-N8 -58° | 0.43
3: C1-C2-C3-C4 -66°; C2-C3-C4-C5 -178°; C3-C4-C5-C6 -180°; C4-C5-C6-C7 -179°; C5-C6-C7-N8 -61° | 0.45
4: C1-C2-C3-C4 65°; C2-C3-C4-C5 177°; C3-C4-C5-C6 -177°; C4-C5-C6-C7 -61°; C5-C6-C7-N8 -57° | 0.58
5: C1-C2-C3-C4 -179°; C2-C3-C4-C5 180°; C3-C4-C5-C6 -175°; C4-C5-C6-C7 -65°; C5-C6-C7-N8 -176° | 0.85